# Binding of pairs of molecules, computed (gas phase, best geometry found, against the relaxed molecules far apart, from a machine-learned potential, ±0.1 kcal/mol)

pair: interaction energy (kcal/mol); closest contact
- O=c1cc[nH]c(=O)[nH]1 with CC(C)(C)C: -3.3; H···H 2.54 Å
- C=C[C@@H]1C[C@@H]1Br with c1ccccc1: -5.4; H···C 2.79 Å